**Conformers (calculated, gas phase, atoms numbered as in the SMILES, hydrogens last, ±0.1 kcal/mol)**

**COC[P@@](C)n1nc(C#N)nc1C(=O)OC(=O)OCC(=O)OC**

| conformer | shape | ΔE (kcal/mol) |
| --- | --- | --- |
| 1 | C1-O2-C3-P4 -157°; O2-C3-P4-C5 -31°; C3-P4-N6-N7 0°; N11-C12-C13-O14 -160°; C12-C13-O15-C16 55° | 0.00 |
| 2 | C1-O2-C3-P4 85°; O2-C3-P4-C5 77°; C3-P4-N6-N7 -86°; N11-C12-C13-O14 -25°; C12-C13-O15-C16 -161° | 2.21 |
| 3 | C1-O2-C3-P4 178°; O2-C3-P4-C5 -170°; C3-P4-N6-N7 -58°; N11-C12-C13-O14 169°; C12-C13-O15-C16 -159° | 2.32 |
| 4 | C1-O2-C3-P4 180°; O2-C3-P4-C5 -72°; C3-P4-N6-N7 -140°; N11-C12-C13-O14 34°; C12-C13-O15-C16 -177° | 2.43 |
| 5 | C1-O2-C3-P4 -176°; O2-C3-P4-C5 -50°; C3-P4-N6-N7 115°; N11-C12-C13-O14 127°; C12-C13-O15-C16 176° | 2.68 |

**COC[P@@](C)n1nnc2c(/C(=C\[C@@H]3CCCS3)B(O)O)nncc21**

| conformer | shape | ΔE (kcal/mol) |
| --- | --- | --- |
| 1 | C1-O2-C3-P4 -176°; O2-C3-P4-C5 -43°; C3-P4-N6-N7 -79°; C9-C10-C11-C12 -137°; C11-C12-C13-C14 166°; hydrogen bond O19-H···N8 1.85 Å | 0.00 |
| 2 | C1-O2-C3-P4 -71°; O2-C3-P4-C5 106°; C3-P4-N6-N7 -54°; C9-C10-C11-C12 -134°; C11-C12-C13-C14 -112° | 5.40 |

**COC[P@@](CC(C)(C)C)n1cnnn1**

| conformer | shape | ΔE (kcal/mol) |
| --- | --- | --- |
| 1 | C1-O2-C3-P4 171°; O2-C3-P4-C5 -173°; C3-P4-C5-C6 -174°; P4-C5-C6-C7 -58°; C3-P4-N10-C11 122° | 0.00 |
| 2 | C1-O2-C3-P4 -180°; O2-C3-P4-C5 75°; C3-P4-C5-C6 -174°; P4-C5-C6-C7 64°; C3-P4-N10-C11 126° | 0.04 |
| 3 | C1-O2-C3-P4 109°; O2-C3-P4-C5 -172°; C3-P4-C5-C6 -173°; P4-C5-C6-C7 -176°; C3-P4-N10-C11 117° | 0.99 |
| 4 | C1-O2-C3-P4 -177°; O2-C3-P4-C5 -37°; C3-P4-C5-C6 -93°; P4-C5-C6-C7 175°; C3-P4-N10-C11 -53° | 1.04 |
| 5 | C1-O2-C3-P4 -175°; O2-C3-P4-C5 -39°; C3-P4-C5-C6 -171°; P4-C5-C6-C7 -177°; C3-P4-N10-C11 112° | 1.28 |

**COC[P@@](CCN)C1CCC1**

| conformer | shape | ΔE (kcal/mol) |
| --- | --- | --- |
| 1 | C1-O2-C3-P4 177°; O2-C3-P4-C5 -40°; C3-P4-C5-C6 -81°; P4-C5-C6-N7 64°; C5-C6-N7-H21 58° | 0.00 |
| 2 | C1-O2-C3-P4 -180°; O2-C3-P4-C5 -52°; C3-P4-C5-C6 -179°; P4-C5-C6-N7 67°; C5-C6-N7-H21 -60° | 0.59 |
| 3 | C1-O2-C3-P4 -179°; O2-C3-P4-C5 -51°; C3-P4-C5-C6 178°; P4-C5-C6-N7 179°; C5-C6-N7-H21 -58° | 0.76 |
| 4 | C1-O2-C3-P4 175°; O2-C3-P4-C5 -54°; C3-P4-C5-C6 -98°; P4-C5-C6-N7 58°; C5-C6-N7-H21 -76° | 0.95 |
| 5 | C1-O2-C3-P4 175°; O2-C3-P4-C5 -37°; C3-P4-C5-C6 -79°; P4-C5-C6-N7 63°; C5-C6-N7-H21 55° | 1.29 |

**COC[P@@](CS)[C@@H]1CCS[C@H]1Oc1nc(F)c(C)cc1CCO**

| conformer | shape | ΔE (kcal/mol) |
| --- | --- | --- |
| 1 | C1-O2-C3-P4 178°; O2-C3-P4-C5 -52°; C3-P4-C5-S6 71°; P4-C5-S6-H31 -51°; C3-P4-C7-C8 -165° | 0.00 |
| 2 | C1-O2-C3-P4 174°; O2-C3-P4-C5 54°; C3-P4-C5-S6 45°; P4-C5-S6-H31 -73°; C3-P4-C7-C8 177° | 0.39 |
| 3 | C1-O2-C3-P4 -177°; O2-C3-P4-C5 -41°; C3-P4-C5-S6 -70°; P4-C5-S6-H31 -57°; C3-P4-C7-C8 80° | 1.06 |
| 4 | C1-O2-C3-P4 -179°; O2-C3-P4-C5 76°; C3-P4-C5-S6 173°; P4-C5-S6-H31 -78°; C3-P4-C7-C8 81° | 3.88 |
| 5 | C1-O2-C3-P4 82°; O2-C3-P4-C5 75°; C3-P4-C5-S6 180°; P4-C5-S6-H31 54°; C3-P4-C7-C8 96° | 4.13 |

**COC[P@@](CS)[C@H]1CCS[C@H]1Oc1nc(F)c(C)cc1CCO**

| conformer | shape | ΔE (kcal/mol) |
| --- | --- | --- |
| 1 | C1-O2-C3-P4 178°; O2-C3-P4-C5 -51°; C3-P4-C5-S6 -71°; P4-C5-S6-H31 77°; C3-P4-C7-C8 55° | 0.00 |
| 2 | C1-O2-C3-P4 -177°; O2-C3-P4-C5 -45°; C3-P4-C5-S6 73°; P4-C5-S6-H31 -58°; C3-P4-C7-C8 -19° | 3.00 |
| 3 | C1-O2-C3-P4 178°; O2-C3-P4-C5 -168°; C3-P4-C5-S6 -74°; P4-C5-S6-H31 -57°; C3-P4-C7-C8 -159° | 3.51 |
| 4 | C1-O2-C3-P4 -174°; O2-C3-P4-C5 179°; C3-P4-C5-S6 -77°; P4-C5-S6-H31 -53°; C3-P4-C7-C8 77° | 4.96 |
| 5 | C1-O2-C3-P4 78°; O2-C3-P4-C5 77°; C3-P4-C5-S6 56°; P4-C5-S6-H31 -178°; C3-P4-C7-C8 86° | 5.48 |